Bond lengths and angles (calculated, isolated molecules, atoms numbered as in the SMILES, hydrogens last)

C[N@]1C[C@@H]1CCO:

| bond | length (Å) |
| --- | --- |
| C1-N2 | 1.457 |
| N2-C3 | 1.460 |
| C3-C4 | 1.481 |
| C4-C5 | 1.506 |
| C5-C6 | 1.521 |
| C6-O7 | 1.418 |
| C4-N2 | 1.472 |
| C1-H8 | 1.088 |
| C1-H9 | 1.089 |
| C1-H10 | 1.095 |
| C3-H11 | 1.085 |
| C3-H12 | 1.081 |
| C4-H13 | 1.086 |
| C5-H14 | 1.089 |
| C5-H15 | 1.093 |
| C6-H16 | 1.095 |
| C6-H17 | 1.088 |
| O7-H18 | 0.960 |

| angle | value (degrees) |
| --- | --- |
| C1-N2-C3 | 114.6 |
| C1-N2-C4 | 118.8 |
| C3-N2-C4 | 60.7 |
| N2-C3-C4 | 60.1 |
| C3-C4-C5 | 122.9 |
| C3-C4-N2 | 59.2 |
| C5-C4-N2 | 123.6 |
| C4-C5-C6 | 111.0 |
| C5-C6-O7 | 112.7 |

C[N@]1C[C@H]1Cc1ccccc1:

| bond | length (Å) |
| --- | --- |
| C1-N2 | 1.454 |
| N2-C3 | 1.463 |
| C3-C4 | 1.482 |
| C4-C5 | 1.507 |
| C5-C6 | 1.506 |
| C6:C7 | 1.397 |
| C7:C8 | 1.389 |
| C8:C9 | 1.392 |
| C9:C10 | 1.389 |
| C10:C11 | 1.392 |
| C4-N2 | 1.457 |
| C11:C6 | 1.393 |
| C1-H12 | 1.089 |
| C1-H13 | 1.089 |
| C1-H14 | 1.097 |
| C3-H15 | 1.081 |
| C3-H16 | 1.083 |
| C4-H17 | 1.087 |
| C5-H18 | 1.092 |
| C5-H19 | 1.091 |
| C7-H20 | 1.082 |
| C8-H21 | 1.081 |
| C9-H22 | 1.081 |
| C10-H23 | 1.081 |
| C11-H24 | 1.083 |

| angle | value (degrees) |
| --- | --- |
| C1-N2-C3 | 114.6 |
| C1-N2-C4 | 114.7 |
| C3-N2-C4 | 61.0 |
| N2-C3-C4 | 59.3 |
| C3-C4-C5 | 122.2 |
| C3-C4-N2 | 59.7 |
| C5-C4-N2 | 116.6 |
| C4-C5-C6 | 111.3 |
| C5-C6-C7 | 120.1 |
| C5-C6-C11 | 121.1 |
| C7-C6-C11 | 118.7 |
| C6-C7-C8 | 120.6 |
| C7-C8-C9 | 120.3 |
| C8-C9-C10 | 119.6 |